# Conformers, computed (gas phase, atoms numbered as in the SMILES, hydrogens last, ±0.1 kcal/mol)

## C=C(C)CC(O)(O)c1ccc(C#N)cc1

conformer,shape,relative energy (kcal/mol)
1,C1-C2-C4-C5 -91°; C2-C4-C5-O6 56°; C4-C5-O6-H23 -45°; C4-C5-O7-H24 175°; C4-C5-C8-C9 80°,0.00
2,C1-C2-C4-C5 108°; C2-C4-C5-O6 -175°; C4-C5-O6-H23 179°; C4-C5-O7-H24 57°; C4-C5-C8-C9 -74°,2.13
3,C1-C2-C4-C5 33°; C2-C4-C5-O6 49°; C4-C5-O6-H23 -47°; C4-C5-O7-H24 178°; C4-C5-C8-C9 -99°,2.42
4,C1-C2-C4-C5 -110°; C2-C4-C5-O6 168°; C4-C5-O6-H23 178°; C4-C5-O7-H24 41°; C4-C5-C8-C9 -64°,2.70

## N#CNC(=O)Nc1ccc(N)cc1

conformer,shape,relative energy (kcal/mol)
1,C2-N3-C4-O5 179°; N3-C4-N6-C7 178°; C4-N6-C7-C8 13°; C9-C10-N11-H18 27°,0.00
2,C2-N3-C4-O5 1°; N3-C4-N6-C7 0°; C4-N6-C7-C8 100°; C9-C10-N11-H18 25°,2.61
3,C2-N3-C4-O5 153°; N3-C4-N6-C7 -20°; C4-N6-C7-C8 125°; C9-C10-N11-H18 -156°,3.25
4,C2-N3-C4-O5 -2°; N3-C4-N6-C7 -180°; C4-N6-C7-C8 2°; C9-C10-N11-H18 -26°,4.63

## C[Si](C)(C)NC[C@]12CCN[C@H]1CC[C@H](B(O)O)CC2

conformer,shape,relative energy (kcal/mol)
1,C1-Si2-N5-C6 176°; Si2-N5-C6-C7 139°; N5-C6-C7-C8 -69°; C13-C14-B15-O16 141°; C14-B15-O16-H43 -3°,0.00
2,C1-Si2-N5-C6 -178°; Si2-N5-C6-C7 -146°; N5-C6-C7-C8 -63°; C13-C14-B15-O16 -123°; C14-B15-O16-H43 -1°,0.92
3,C1-Si2-N5-C6 -179°; Si2-N5-C6-C7 132°; N5-C6-C7-C8 -58°; C13-C14-B15-O16 -159°; C14-B15-O16-H43 -178°,2.22
4,C1-Si2-N5-C6 59°; Si2-N5-C6-C7 139°; N5-C6-C7-C8 -68°; C13-C14-B15-O16 -54°; C14-B15-O16-H43 -179°,2.63
5,C1-Si2-N5-C6 179°; Si2-N5-C6-C7 140°; N5-C6-C7-C8 -69°; C13-C14-B15-O16 0°; C14-B15-O16-H43 0°,5.51

## C[Si](C)(C)NC[C@]12CCN[C@@H]1CC[C@H](B(O)O)CC2

conformer,shape,relative energy (kcal/mol)
1,C1-Si2-N5-C6 178°; Si2-N5-C6-C7 -155°; N5-C6-C7-C8 51°; C13-C14-B15-O16 165°; C14-B15-O16-H43 178°; hydrogen bond N5-H···N10 2.17 Å,0.00
2,C1-Si2-N5-C6 -67°; Si2-N5-C6-C7 171°; N5-C6-C7-C8 56°; C13-C14-B15-O16 18°; C14-B15-O16-H43 -6°; hydrogen bond N5-H···N10 2.10 Å,2.59
3,C1-Si2-N5-C6 174°; Si2-N5-C6-C7 158°; N5-C6-C7-C8 54°; C13-C14-B15-O16 -107°; C14-B15-O16-H43 -2°,2.78
4,C1-Si2-N5-C6 69°; Si2-N5-C6-C7 -179°; N5-C6-C7-C8 56°; C13-C14-B15-O16 -164°; C14-B15-O16-H43 -175°; hydrogen bond N5-H···N10 2.10 Å,2.84
5,C1-Si2-N5-C6 -59°; Si2-N5-C6-C7 -155°; N5-C6-C7-C8 -70°; C13-C14-B15-O16 156°; C14-B15-O16-H43 -3°,3.71

## C[Si](C)(C)NC[C@]12CCN[C@@H]1CC[C@@H](B(O)O)CC2

conformer,shape,relative energy (kcal/mol)
1,C1-Si2-N5-C6 -60°; Si2-N5-C6-C7 -152°; N5-C6-C7-C8 -66°; C13-C14-B15-O16 -23°; C14-B15-O16-H43 4°,0.00
2,C1-Si2-N5-C6 60°; Si2-N5-C6-C7 -169°; N5-C6-C7-C8 51°; C13-C14-B15-O16 -23°; C14-B15-O16-H43 -176°; hydrogen bond N5-H···N10 2.17 Å,0.90
3,C1-Si2-N5-C6 -57°; Si2-N5-C6-C7 -144°; N5-C6-C7-C8 48°; C13-C14-B15-O16 -46°; C14-B15-O16-H43 2°; hydrogen bond N5-H···N10 2.15 Å,3.19
4,C1-Si2-N5-C6 -63°; Si2-N5-C6-C7 -161°; N5-C6-C7-C8 -72°; C13-C14-B15-O16 -159°; C14-B15-O16-H43 -176°,4.29
5,C1-Si2-N5-C6 60°; Si2-N5-C6-C7 133°; N5-C6-C7-C8 178°; C13-C14-B15-O16 -42°; C14-B15-O16-H43 -179°,6.60

## CS(=O)(=O)CNCCc1ccccc1

conformer,shape,relative energy (kcal/mol)
1,C1-S2-C5-N6 -54°; S2-C5-N6-C7 -71°; C5-N6-C7-C8 162°; N6-C7-C8-C9 -63°; C7-C8-C9-C10 -71°,0.00
2,C1-S2-C5-N6 64°; S2-C5-N6-C7 -179°; C5-N6-C7-C8 -177°; N6-C7-C8-C9 63°; C7-C8-C9-C10 79°,0.30
3,C1-S2-C5-N6 67°; S2-C5-N6-C7 180°; C5-N6-C7-C8 96°; N6-C7-C8-C9 -59°; C7-C8-C9-C10 -77°,0.56
4,C1-S2-C5-N6 63°; S2-C5-N6-C7 -178°; C5-N6-C7-C8 -67°; N6-C7-C8-C9 -61°; C7-C8-C9-C10 -85°,0.69
5,C1-S2-C5-N6 -168°; S2-C5-N6-C7 -69°; C5-N6-C7-C8 100°; N6-C7-C8-C9 59°; C7-C8-C9-C10 78°,1.29